Effects of one substituent, computed (gas phase, 298.15 K, from a machine-learned potential, ±0.02 eV):

Addition of hydrogen cyanide to the carbonyl group with C#N

substituent	molecule	product	reaction enthalpy (eV)
methoxycarbonyl	COC(=O)CC(=O)Cc1ccccc1	COC(=O)CC(O)(C#N)Cc1ccccc1	-0.601
mercapto	O=C(CS)Cc1ccccc1	N#CC(O)(CS)Cc1ccccc1	-0.589
vinyl	C=CCC(=O)Cc1ccccc1	C=CCC(O)(C#N)Cc1ccccc1	-0.574
dimethylamino	CN(C)CC(=O)Cc1ccccc1	CN(C)CC(O)(C#N)Cc1ccccc1	-0.574
nitro	O=C(Cc1ccccc1)C[N+](=O)[O-]	N#CC(O)(Cc1ccccc1)C[N+](=O)[O-]	-0.559
fluoro	O=C(CF)Cc1ccccc1	N#CC(O)(CF)Cc1ccccc1	-0.558
cyclopropyl	O=C(Cc1ccccc1)CC1CC1	N#CC(O)(Cc1ccccc1)CC1CC1	-0.553
bromo	O=C(CBr)Cc1ccccc1	N#CC(O)(CBr)Cc1ccccc1	-0.543
ethyl	CCCC(=O)Cc1ccccc1	CCCC(O)(C#N)Cc1ccccc1	-0.535
2-furyl	O=C(Cc1ccccc1)Cc1ccco1	N#CC(O)(Cc1ccccc1)Cc1ccco1	-0.533
hydroxymethyl	O=C(CCO)Cc1ccccc1	N#CC(O)(CCO)Cc1ccccc1	-0.523
cyano	N#CCC(=O)Cc1ccccc1	N#CCC(O)(C#N)Cc1ccccc1	-0.496
isopropyl	CC(C)CC(=O)Cc1ccccc1	CC(C)CC(O)(C#N)Cc1ccccc1	-0.468

Bond dissociation enthalpy

substituent	molecule	product	bond dissociation enthalpy (eV)
methylthio	CSCOc1cccc(C#N)c1	CSCOc1[c]c(C#N)ccc1 + [H]	4.908
amino	N#Cc1cccc(OCN)c1	N#Cc1[c]c(OCN)ccc1 + [H]	4.927
phenyl	N#Cc1cccc(OCc2ccccc2)c1	N#Cc1[c]c(OCc2ccccc2)ccc1 + [H]	4.939
dimethylamino	CN(C)COc1cccc(C#N)c1	CN(C)COc1[c]c(C#N)ccc1 + [H]	4.947
carboxy	N#Cc1cccc(OCC(=O)O)c1	N#Cc1[c]c(OCC(=O)O)ccc1 + [H]	4.949
methoxycarbonyl	COC(=O)COc1cccc(C#N)c1	COC(=O)COc1[c]c(C#N)ccc1 + [H]	4.950
cyclopropyl	N#Cc1cccc(OCC2CC2)c1	N#Cc1[c]c(OCC2CC2)ccc1 + [H]	4.960
methyl	CCOc1cccc(C#N)c1	CCOc1[c]c(C#N)ccc1 + [H]	4.964
ethyl	CCCOc1cccc(C#N)c1	CCCOc1[c]c(C#N)ccc1 + [H]	4.965
vinyl	C=CCOc1cccc(C#N)c1	C=CCOc1[c]c(C#N)ccc1 + [H]	4.966
ethynyl	C#CCOc1cccc(C#N)c1	C#CCOc1[c]c(C#N)ccc1 + [H]	4.967
cyano	N#CCOc1cccc(C#N)c1	N#CCOc1[c]c(C#N)ccc1 + [H]	4.968
nitro	N#Cc1cccc(OC[N+](=O)[O-])c1	N#Cc1[c]c(OC[N+](=O)[O-])ccc1 + [H]	4.968
aminomethyl	N#Cc1cccc(OCCN)c1	N#Cc1[c]c(OCCN)ccc1 + [H]	4.969
benzyl	N#Cc1cccc(OCCc2ccccc2)c1	N#Cc1[c]c(OCCc2ccccc2)ccc1 + [H]	4.969
chloro	N#Cc1cccc(OCCl)c1	N#Cc1[c]c(OCCl)ccc1 + [H]	4.978
hydroxy	N#Cc1cccc(OCO)c1	N#Cc1[c]c(OCO)ccc1 + [H]	4.987
methoxy	COCOc1cccc(C#N)c1	COCOc1[c]c(C#N)ccc1 + [H]	4.993
fluoro	N#Cc1cccc(OCF)c1	N#Cc1[c]c(OCF)ccc1 + [H]	5.001
acetamido	CC(=O)NCOc1cccc(C#N)c1	CC(=O)NCOc1[c]c(C#N)ccc1 + [H]	5.049

substituent	molecule	product	bond dissociation enthalpy (eV)
dihydroxyboryl	OB(O)C(Cl)CCOC(F)(F)F	OB(O)[C](Cl)CCOC(F)(F)F + [H]	3.949
methylthio	CSC(Cl)CCOC(F)(F)F	CS[C](Cl)CCOC(F)(F)F + [H]	3.999
nitro	O=[N+]([O-])C(Cl)CCOC(F)(F)F	O=[N+]([O-])[C](Cl)CCOC(F)(F)F + [H]	4.056
cyclobutyl	FC(F)(F)OCCC(Cl)C1CCC1	FC(F)(F)OCC[C](Cl)C1CCC1 + [H]	4.177
chloromethyl	FC(F)(F)OCCC(Cl)CCl	FC(F)(F)OCC[C](Cl)CCl + [H]	4.178
dimethylamino	CN(C)C(Cl)CCOC(F)(F)F	CN(C)[C](Cl)CCOC(F)(F)F + [H]	4.237
H	FC(F)(F)OCCCCl	FC(F)(F)OCC[CH]Cl + [H]	4.260